Bond dissociation enthalpy by substituent (calculated, isolated molecules, 298.15 K, ±0.5 kcal/mol):

substituent,molecule,product,bond dissociation enthalpy (kcal/mol)
H,2-dimethylaminopyridine (CN(C)c1ccccn1),CN(C)c1ccc[c]n1 + [H],106.6
methylthio,CSc1cccnc1N(C)C,CSc1cc[c]nc1N(C)C + [H],107.0
phenyl,CN(C)c1ncccc1-c1ccccc1,CN(C)c1n[c]ccc1-c1ccccc1 + [H],107.0
difluoromethyl,CN(C)c1ncccc1C(F)F,CN(C)c1n[c]ccc1C(F)F + [H],107.2
vinyl,C=Cc1cccnc1N(C)C,C=Cc1cc[c]nc1N(C)C + [H],107.2